Geometry, calculated (gas phase, Å, at the energy minimum)

**O/N=C(\F)n1nnc2ccc(/C(=C\Cl)Oc3ccns3)c(F)c21, C12H6ClF2N5O2S**

29
C12H6ClF2N5O2S
H 2.232 0.635 -0.217
H -3.572 1.530 0.194
C 1.549 2.559 0.541
N -3.468 -0.938 -1.209
C -0.880 -3.215 -1.490
O 1.059 2.328 1.786
C -2.565 -0.292 -0.388
S 1.542 4.149 -0.094
F 0.757 -1.418 0.580
N 2.261 3.723 -1.518
C 2.100 1.695 -0.365
N -1.695 -2.165 -1.073
N -2.953 -2.033 -1.618
Cl 0.730 -1.125 3.636
H 2.951 1.987 -2.389
F -1.457 -4.392 -1.433
C 0.659 1.018 2.024
C -1.607 1.324 1.047
C -2.679 0.931 0.281
C 1.235 0.404 3.057
H -1.634 2.262 1.583
C -1.415 -1.075 -0.297
H 2.031 0.875 3.612
C -0.343 -0.672 0.499
C -0.442 0.525 1.178
C 2.484 2.424 -1.518
O 0.972 -4.180 -2.141
N 0.306 -2.995 -1.866
H 1.842 -3.869 -2.401

Rotational constants (GHz): 0.306, 0.151, 0.139

**C#CCCC(=O)O/N=C\Cc1ccccc1, C13H13NO2**

29
C13H13NO2
H -1.310 -2.096 -0.378
C 2.649 -2.246 -1.261
H -1.703 2.194 4.061
C -1.282 -0.151 -1.239
H 1.128 -1.805 0.192
H -1.811 -2.019 -2.072
H -0.205 -2.172 -3.856
C -1.030 2.005 2.024
H 2.109 -2.628 -4.582
C 1.900 -2.446 -3.538
C -1.101 -1.636 -1.340
H 3.445 -2.272 -0.530
C -0.820 0.518 2.099
C 2.930 -2.475 -2.604
H -1.473 0.418 -2.142
N -1.202 0.586 -0.201
H 3.943 -2.679 -2.920
H -1.372 6.323 3.201
C -0.941 2.627 3.414
H -1.992 2.210 1.558
O -0.565 -0.091 3.098
C 0.309 -1.956 -1.784
C -1.251 5.271 3.266
H -0.285 2.432 1.353
C -1.111 4.077 3.351
C 0.596 -2.187 -3.128
O -0.921 -0.206 0.941
C 1.347 -1.985 -0.852
H 0.019 2.387 3.868

Rotational constants (GHz): 1.232, 0.195, 0.191

**CN(C)c1ccc(C2CC2)[nH]1, C9H14N2**

25
C9H14N2
H 3.760 -2.714 0.555
C 1.556 -2.947 0.737
H 2.315 -1.243 1.913
H 0.247 1.852 -1.952
C 2.818 -2.414 0.123
H 2.826 -2.269 -0.946
N -1.726 1.632 0.239
H -2.856 3.317 -0.201
C -2.880 0.740 0.185
C 1.944 -1.498 0.928
N -0.016 0.018 0.728
C -0.520 0.995 -0.091
H -1.114 3.498 -0.462
C -1.957 2.820 -0.562
H 1.642 -3.610 1.585
H -3.748 1.259 0.587
C 0.360 1.164 -1.134
H -0.420 -0.251 1.606
H -2.700 -0.146 0.788
C 1.440 0.253 -0.919
H -3.100 0.421 -0.843
C 1.186 -0.445 0.233
H -2.097 2.584 -1.626
H 0.728 -3.144 0.074
H 2.309 0.127 -1.543

Rotational constants (GHz): 2.967, 0.586, 0.520

**CSc1cccc(S(=O)(=O)NCN(C)C)c1, C10H16N2O2S2**

32
C10H16N2O2S2
C 0.683 1.525 -0.525
C -0.995 -1.651 0.203
O 1.767 -0.971 0.712
H -1.442 -3.929 -3.131
N 1.745 2.270 -1.135
C -1.715 -0.583 2.265
S -2.753 -3.127 -1.375
H -0.836 -2.347 -2.618
C -2.284 -2.139 -0.002
C 3.019 1.568 -1.077
H 2.589 4.171 -1.172
H 0.622 0.551 -1.006
H 0.899 4.120 -0.665
H -0.456 -3.809 -1.664
S 0.892 -0.209 1.543
H 3.753 2.124 -1.657
C -2.999 -1.076 2.053
O 1.114 -0.050 2.943
H 2.909 0.575 -1.507
H 2.184 3.616 0.459
C -1.207 -3.308 -2.271
C 1.860 3.610 -0.590
H -3.780 -0.870 2.770
H -0.184 -1.877 -0.472
N 0.847 1.294 0.924
H -1.471 -0.005 3.145
C -3.284 -1.840 0.931
H -0.254 2.058 -0.686
H -4.285 -2.222 0.777
H 0.405 1.949 1.551
C -0.731 -0.875 1.329
H 3.390 1.455 -0.052

Rotational constants (GHz): 0.640, 0.258, 0.220

**CC(C)(C)c1ccnnc1, C8H12N2**

22
C8H12N2
H 1.647 -1.252 1.168
N 0.777 1.562 -3.025
H 0.945 1.079 1.901
H 0.493 -2.300 0.328
H -2.380 0.119 0.423
C 0.159 0.309 -0.607
C -0.093 0.758 1.824
H 0.263 -1.916 2.032
H -1.868 -1.473 -0.140
C -0.502 1.437 -1.119
H 1.768 -1.031 -1.128
C -0.257 -0.295 0.722
H -2.038 -1.157 1.591
C 1.179 -0.169 -1.403
N -0.214 2.038 -2.266
H -0.708 1.637 1.634
H 2.234 0.162 -3.258
C 1.444 0.497 -2.600
C 0.592 -1.512 1.075
C -1.726 -0.725 0.640
H -0.395 0.337 2.784
H -1.319 1.895 -0.576

Rotational constants (GHz): 2.666, 0.962, 0.836

**N#C[C@H]1CN1c1ccc(N)cc1, C9H9N3**

21
C9H9N3
H 0.440 2.685 2.712
H 2.033 0.465 0.847
H 0.318 -2.874 -2.986
C 1.652 -0.908 -0.753
H -1.223 -1.080 -2.523
C -0.842 0.289 -0.925
N 1.102 -2.362 -2.618
H -1.814 0.758 -0.996
C 1.314 0.123 0.115
H -1.990 2.575 1.926
H 1.807 -2.992 -2.272
C -2.048 0.445 1.962
H 0.496 0.848 2.639
N -0.263 1.840 0.861
C 0.745 -1.360 -1.709
C -1.355 1.707 1.833
N -2.630 -0.551 2.050
C 0.064 0.727 0.037
C 0.070 1.772 2.269
H 2.632 -1.363 -0.687
C -0.507 -0.745 -1.784

Rotational constants (GHz): 1.973, 0.619, 0.539